Geometry, computed (isolated molecules, Å, at the energy minimum)

**CC#CN(Cl)C(=O)O, C4H4ClNO2**

Rotational constants (GHz): 2.505, 1.154, 0.794

12
CC#CN(Cl)C(=O)O C4H4ClNO2
O 1.195 1.225 1.498
N -0.313 -0.415 1.380
H -1.354 -0.012 -3.000
C 0.446 0.378 2.222
H -0.068 -1.224 -3.052
H 1.692 1.739 2.145
C -0.317 -0.347 0.034
C -0.365 -0.268 -2.627
C -0.352 -0.319 -1.169
H 0.335 0.490 -2.974
Cl -1.328 -1.554 2.123
O 0.430 0.308 3.419

**OC[C@@H](C[C@H]1CO1)C1CC1, C8H14O2**

Rotational constants (GHz): 2.150, 0.861, 0.685

24
OC[C@@H](C[C@H]1CO1)C1CC1 C8H14O2
H 1.991 -0.364 -0.688
H 0.393 -0.739 1.911
C -1.722 2.010 -1.185
H -0.746 2.840 0.631
H -0.462 -2.610 0.624
C 0.605 -0.137 1.026
H -0.607 -1.455 -1.233
H -2.237 -0.977 -0.770
H 2.524 -1.923 1.941
H -2.642 1.826 -0.649
H 3.583 -1.925 0.439
C 1.670 -0.836 0.234
C -0.534 1.171 -0.809
O 1.514 -2.264 0.101
C -1.237 -1.171 -0.384
H 0.139 0.923 -1.621
H -1.433 0.466 0.972
C 2.607 -1.754 0.875
O -1.347 -2.244 0.530
H 0.999 0.824 1.369
C -0.692 0.109 0.249
C -0.581 2.619 -0.414
H -1.846 2.297 -2.218
H 0.063 3.315 -0.930

**O/N=C/c1cccc2nncnc12, C8H6N4O**

Rotational constants (GHz): 1.537, 0.579, 0.421

19
O/N=C/c1cccc2nncnc12 C8H6N4O
H -1.226 2.105 0.439
C 2.434 1.480 0.922
H 2.842 2.407 1.298
C 1.187 -2.076 -0.460
C 1.621 -0.823 0.026
N 1.151 1.427 0.670
N 3.351 0.482 0.766
H -4.455 1.915 -0.156
C 0.706 0.237 0.202
C -0.670 0.044 -0.111
H 1.918 -2.862 -0.583
C -0.139 -2.245 -0.758
H -0.494 -3.195 -1.132
N -2.844 0.988 -0.178
C -1.604 1.155 0.079
O -3.554 2.161 0.067
N 2.942 -0.666 0.319
H -2.103 -1.344 -0.826
C -1.061 -1.190 -0.584

**O/N=C\c1cccc2nncnc12, C8H6N4O**

Rotational constants (GHz): 1.670, 0.609, 0.446

19
O/N=C\c1cccc2nncnc12 C8H6N4O
H 0.639 2.140 1.249
N 3.039 -0.907 -1.457
C -0.415 0.443 0.414
N 1.947 -1.593 -1.612
H -2.440 -2.049 -0.719
C 2.989 0.217 -0.690
H -2.982 2.317 2.429
C -0.332 1.668 1.214
C -1.547 -0.321 0.208
H -2.475 -0.023 0.662
C -0.372 -1.917 -1.190
C 0.798 0.008 -0.216
O -2.477 1.717 1.876
H -0.323 -2.804 -1.804
N 1.946 0.708 -0.066
N -1.210 2.304 1.899
H 3.929 0.743 -0.602
C 0.809 -1.161 -1.005
C -1.523 -1.492 -0.590